Bonds broken and formed, computed (gas phase, 298.15 K, bond dissociation enthalpies in kJ/mol, ±2 kJ/mol)

CC(=O)Nc1nccc(C(N)=O)n1 + hydrogen ([H][H]) -> methane (C) + NC(=O)c1ccnc(NC=O)n1
Broken: C-C in CC(=O)Nc1nccc(C(N)=O)n1 367.8, H-H in hydrogen ([H][H]) 435.4
Formed: C-H in methane (C) 438.0, C-H in NC(=O)c1ccnc(NC=O)n1 399.4
ΔH = 803.2 - 837.4 = -34.2 kJ/mol

CC(=O)Oc1ccnc(C)n1 + chloromethane (CCl) -> methane (C) + Cc1nccc(OC(=O)CCl)n1
Broken: H-C in CC(=O)Oc1ccnc(C)n1 411.9, C-Cl in chloromethane (CCl) 349.7
Formed: H-C in methane (C) 438.0, C-Cl in Cc1nccc(OC(=O)CCl)n1 316.7
ΔH = 761.6 - 754.7 = 6.9 kJ/mol

CC(=O)Oc1ccncn1 + hydrogen chloride (Cl) -> CC(=O)Oc1ccnc(Cl)n1 + hydrogen ([H][H])
Broken: C-H in CC(=O)Oc1ccncn1 457.2, Cl-H in hydrogen chloride (Cl) 431.1
Formed: C-Cl in CC(=O)Oc1ccnc(Cl)n1 391.2, H-H in hydrogen ([H][H]) 435.4
ΔH = 888.3 - 826.6 = 61.7 kJ/mol

CC(=O)Oc1nccc(C(C)=O)n1 + hydrogen fluoride (F) -> CC(=O)c1ccnc(F)n1 + acetic acid (CC(=O)O)
Broken: C-O in CC(=O)Oc1nccc(C(C)=O)n1 423.4, F-H in hydrogen fluoride (F) 570.3
Formed: C-F in CC(=O)c1ccnc(F)n1 541.0, O-H in acetic acid (CC(=O)O) 457.3
ΔH = 993.7 - 998.3 = -4.6 kJ/mol